**Bond dissociation enthalpy by substituent, computed (gas phase, 298.15 K, ±3 kJ/mol)**

| substituent | molecule | product | bond dissociation enthalpy (kJ/mol) |
| --- | --- | --- | --- |
| dimethylamino | CC(=O)Nc1cccc(C(=O)NCN(C)C)c1 | CC(=O)Nc1cc[c]c(C(=O)NCN(C)C)c1 + [H] | 467 |
| H | CNC(=O)c1cccc(NC(C)=O)c1 | CNC(=O)c1[c]ccc(NC(C)=O)c1 + [H] | 467 |
| fluoro | CC(=O)Nc1cccc(C(=O)NCF)c1 | CC(=O)Nc1cc[c]c(C(=O)NCF)c1 + [H] | 467 |
| acetoxy | CC(=O)Nc1cccc(C(=O)NCOC(C)=O)c1 | CC(=O)Nc1cc[c]c(C(=O)NCOC(C)=O)c1 + [H] | 468 |
| formyl | CC(=O)Nc1cccc(C(=O)NCC=O)c1 | CC(=O)Nc1cc[c]c(C(=O)NCC=O)c1 + [H] | 468 |
| methoxycarbonyl | COC(=O)CNC(=O)c1cccc(NC(C)=O)c1 | COC(=O)CNC(=O)c1[c]ccc(NC(C)=O)c1 + [H] | 468 |
| methylsulfonyl | CC(=O)Nc1cccc(C(=O)NCS(C)(=O)=O)c1 | CC(=O)Nc1cc[c]c(C(=O)NCS(C)(=O)=O)c1 + [H] | 469 |
| cyano | CC(=O)Nc1cccc(C(=O)NCC#N)c1 | CC(=O)Nc1cc[c]c(C(=O)NCC#N)c1 + [H] | 469 |

| substituent | molecule | product | bond dissociation enthalpy (kJ/mol) |
| --- | --- | --- | --- |
| vinyl | C=CCNS(=O)(=O)c1cccc(C(=O)OC)c1 | [CH2]C=C + COC(=O)c1cccc(S([NH])(=O)=O)c1 | 313 |
| ethynyl | C#CCNS(=O)(=O)c1cccc(C(=O)OC)c1 | C#C[CH2] + COC(=O)c1cccc(S([NH])(=O)=O)c1 | 320 |
| amino | COC(=O)c1cccc(S(=O)(=O)NCN)c1 | COC(=O)c1cccc(S([NH])(=O)=O)c1 + [CH2]N | 355 |
| carboxy | COC(=O)c1cccc(S(=O)(=O)NCC(=O)O)c1 | COC(=O)c1cccc(S([NH])(=O)=O)c1 + [CH2]C(=O)O | 358 |
| carbamoyl | COC(=O)c1cccc(S(=O)(=O)NCC(N)=O)c1 | COC(=O)c1cccc(S([NH])(=O)=O)c1 + [CH2]C(N)=O | 368 |
| chloro | COC(=O)c1cccc(S(=O)(=O)NCCl)c1 | COC(=O)c1cccc(S([NH])(=O)=O)c1 + [CH2]Cl | 372 |
| ethyl | CCCNS(=O)(=O)c1cccc(C(=O)OC)c1 | [CH2]CC + COC(=O)c1cccc(S([NH])(=O)=O)c1 | 377 |
| nitro | COC(=O)c1cccc(S(=O)(=O)NC[N+](=O)[O-])c1 | COC(=O)c1cccc(S([NH])(=O)=O)c1 + [CH2][N+](=O)[O-] | 379 |

| substituent | molecule | product | bond dissociation enthalpy (kJ/mol) |
| --- | --- | --- | --- |
| dihydroxyboryl | OB(O)C1=CCCC1c1ccco1 | OB(O)C1=CC[CH]C1c1ccco1 + [H] | 406 |
| methyl | CC1=CCCC1c1ccco1 | CC1=CC[CH]C1c1ccco1 + [H] | 409 |
| trifluoromethyl | FC(F)(F)C1=CCCC1c1ccco1 | FC(F)(F)C1=CC[CH]C1c1ccco1 + [H] | 410 |
| H | C1=CC(c2ccco2)CC1 | [CH]1CC=CC1c1ccco1 + [H] | 410 |
| cyano | N#CC1=CCCC1c1ccco1 | N#CC1=CC[CH]C1c1ccco1 + [H] | 410 |
| carboxymethyl | O=C(O)CC1=CCCC1c1ccco1 | O=C(O)CC1=CC[CH]C1c1ccco1 + [H] | 411 |
| phenyl | C1=C(c2ccccc2)C(c2ccco2)CC1 | [CH]1CC=C(c2ccccc2)C1c1ccco1 + [H] | 412 |
| 4-pyridyl | C1=C(c2ccncc2)C(c2ccco2)CC1 | [CH]1CC=C(c2ccncc2)C1c1ccco1 + [H] | 412 |